**Isomers of C9H9ClOS (computed, isolated molecules, 298.15 K, from a machine-learned potential, ±0.9 kJ/mol)**

{"isomer": "CS[C@H]1O[C@@H]1c1ccc(Cl)cc1", "delta_h_relative_to_the_lowest_isomer_listed_kj_per_mol": 0}
{"isomer": "CS[C@H]1O[C@H]1c1ccc(Cl)cc1", "delta_h_relative_to_the_lowest_isomer_listed_kj_per_mol": 4}